## Electron affinities of radicals (computed, isolated molecules, 298.15 K, ±0.6 kcal/mol)

radical: anion | electron affinity (kcal/mol)
COC(=O)[C]1CC(=O)N(C(F)(F)F)C1: COC(=O)[C-]1CC(=O)N(C(F)(F)F)C1 | 51.7
COC(=O)C1[CH]C(=O)N(C(F)(F)F)C1: COC(=O)C1[CH-]C(=O)N(C(F)(F)F)C1 | 55.0
NC[CH]S(=O)(=O)NC[N+](=O)[O-]: NC[CH-]S(=O)(=O)NC[N+](=O)[O-] | 59.7
NCCS(=O)(=O)[N]C[N+](=O)[O-]: NCCS(=O)(=O)[N-]C[N+](=O)[O-] | 92.4